Reaction enthalpies from bond strengths, calculated (isolated molecules, 298.15 K, bond dissociation enthalpies in kJ/mol, ±2 kJ/mol)

COCOC(=O)OCOC + ClCl → COCOC(=O)OC(Cl)OC + Cl; broken C-H in COCOC(=O)OCOC 413, Cl-Cl in ClCl 242; formed C-Cl in COCOC(=O)OC(Cl)OC 353, H-Cl in Cl 431; ΔH 655 - 784 = -129 kJ/mol